## Geometry (computed, gas phase, Å, at the energy minimum)

### CC[C@H]1CC[C@H](SC)[C@H](CC)C1, C11H22S

Rotational constants (GHz): 1.155, 0.488, 0.376

34
C11H22S
H -0.1777 0.5103 4.1197
H 1.4362 0.9290 0.4345
C -0.9375 0.8336 -1.0245
H -0.2979 -1.1743 3.6190
S -3.2886 -0.0558 0.1876
H -1.5345 1.0891 -1.9014
H -1.8348 0.3946 2.3429
C -4.0771 -0.1739 -1.4268
H -1.1741 -1.7026 1.3078
C 1.3608 0.0869 -0.2643
H 1.0705 -0.1926 3.1031
H -3.8537 -1.1315 -1.8938
H -3.7721 0.6382 -2.0828
C -0.7369 -0.7756 0.9231
C 0.6874 -1.0834 0.4497
C 2.7762 -0.2966 -0.6870
H 3.1407 1.1991 -2.2241
H -0.4313 1.2208 1.7181
H 1.3016 -1.4088 1.2915
H 2.7163 -1.1248 -1.4002
C -0.0019 -0.1762 3.2930
H 0.9285 1.3997 -1.9350
C 0.4979 0.5249 -1.4460
C -1.5636 -0.3535 -0.2994
H 3.6272 1.6924 -0.6051
H -1.5900 -1.2063 -0.9862
H 3.3050 -0.6832 0.1880
C -0.7904 0.2488 2.0609
C 3.5799 0.8465 -1.2922
H -0.9573 1.7061 -0.3685
H 0.6472 -1.9288 -0.2462
H 4.6010 0.5350 -1.5078
H -5.1493 -0.1042 -1.2604
H 0.4925 -0.2827 -2.1875

### CC[C@H]1CC[C@@H](SC)[C@@H](CC)C1, C11H22S

Rotational constants (GHz): 1.106, 0.530, 0.418

34
C11H22S
H -2.0293 0.3237 1.7740
C 1.6750 -3.6385 0.4446
H 1.7438 1.4117 -0.9318
H -1.6813 2.7695 1.6581
H 2.5994 -3.2868 0.9054
C 0.9245 -0.4437 -1.6469
C -2.1367 2.4458 -2.0191
H -0.2712 2.6478 2.7155
C 0.7957 1.0417 -1.3367
C -0.2931 1.3259 -0.3020
H -0.8738 -1.3598 0.2559
H -0.7404 0.1583 2.9489
H 0.9035 -3.6496 1.2129
H -2.0065 3.3647 -1.4496
H 2.1329 -0.9500 0.0437
S -1.9687 1.0088 -0.9475
H 0.9326 0.8379 1.3389
H 0.2831 -1.5298 1.5659
H 0.0020 -0.7919 -2.1199
H -0.2742 2.3869 -0.0431
C 1.1754 -1.2704 -0.3892
H 1.8335 -4.6673 0.1240
C -1.0641 0.7333 2.0779
H 1.7332 -0.6040 -2.3634
C 0.0832 -0.9874 0.6396
H -3.1453 2.4204 -2.4245
C -1.2327 2.1945 2.4678
H -1.4278 2.4186 -2.8436
H 0.6046 1.6062 -2.2508
H 0.3330 -3.0893 -1.1495
C 1.2866 -2.7530 -0.7320
C -0.0437 0.4999 0.9665
H -1.8813 2.2927 3.3372
H 2.0279 -2.8669 -1.5273

### NC(=O)CC[C@H]1c2ncnnc2[C@H](OCc2cnns2)[C@H]1/C=N\O, C13H15N7O3S

Rotational constants (GHz): 0.351, 0.144, 0.118

39
C13H15N7O3S
H -2.3499 1.0221 3.8565
H 1.4081 -0.3573 -2.4368
H 0.9723 -3.3451 2.0537
H -0.0411 4.0647 -2.1321
C 1.8805 3.2599 -1.6528
H -1.0242 -3.2787 -2.9362
O -0.9937 -2.4556 -2.4426
C 2.9071 3.6199 -0.8216
C 0.4076 3.3837 -1.4129
H 1.1674 1.1174 -0.5400
N 0.2418 -1.9153 -2.8191
O -0.2689 2.1461 -1.6063
C 0.1178 -2.7118 1.8230
C -1.0841 0.0215 1.0838
C 0.0776 1.1482 -0.6744
O -1.0008 -4.6393 0.9497
N -0.7119 2.3614 1.3920
C 0.4112 -1.9255 0.5457
N 4.1534 2.8246 -2.4772
S 2.5787 2.5988 -3.0488
H -0.0492 -2.0408 2.6648
N -2.2200 -3.2238 2.2324
N -1.7229 -0.1061 2.2306
N -1.3674 2.2463 2.5603
H -1.3994 0.0071 -1.6761
H -3.0572 -3.7355 2.0165
C 0.4680 -0.8328 -2.1838
C -1.8289 1.0550 2.9104
C -0.5906 1.2673 0.6714
C -0.4470 -0.2025 -1.1809
H 0.6400 -2.6279 -0.2548
H -1.6265 -1.6926 -0.0947
H 1.2966 -1.3022 0.7005
C -1.0746 -3.6268 1.6207
H 2.8045 4.0679 0.1537
C -0.7651 -1.0526 0.0855
H -2.2987 -2.2746 2.5609
H 0.2339 3.7672 -0.4070
N 4.1557 3.3676 -1.3138

### NC(=O)CC[C@H]1c2ncnnc2[C@@H](OCc2cnns2)[C@H]1/C=N/O, C13H15N7O3S

Rotational constants (GHz): 0.280, 0.130, 0.126

39
C13H15N7O3S
C -0.7599 0.4328 -0.6746
H -0.2822 -2.0710 -2.1117
C 1.0460 -0.9390 0.0269
H 1.3191 4.3207 -0.4322
H 0.4637 0.5463 -2.5649
N -1.5369 0.8711 -2.8839
H -0.1854 1.4824 1.1355
O 0.4555 2.5194 -0.5318
H -1.9659 1.1889 -4.6673
H 3.9588 -2.2294 0.3575
C 0.2976 3.9614 1.4089
C -0.4301 -1.0248 -0.2364
H -1.1135 -4.2373 -1.3765
H 2.0801 3.1138 0.6185
C 1.1273 3.4971 0.2521
C -0.5348 0.6268 -2.1394
S -1.3199 4.4553 1.3021
C 0.2279 1.3028 0.1347
O -2.6728 -2.9103 0.8010
C -0.8216 -3.5085 -0.6171
N -0.3119 4.5390 3.5528
N 1.9293 -1.9136 0.0550
H 1.6350 3.8322 3.1308
N -1.5332 -4.7858 1.3171
N 3.5807 -0.2412 0.5609
C 3.1800 -1.4810 0.3261
H -0.9301 -1.1900 0.7234
C -1.7657 -3.6852 0.5572
C -0.8888 -2.1069 -1.2053
H -1.9164 -1.8866 -1.4935
H -0.7794 -5.4135 1.1178
N 2.6644 0.7460 0.5270
C 0.6669 4.0746 2.7225
C 1.4280 0.3931 0.2541
H -1.7946 0.6828 -0.4519
H -2.1506 -4.9797 2.0835
N -1.4233 4.7823 2.9563
O -1.1400 0.9869 -4.2225
H 0.1967 -3.7521 -0.3128

### C(=C\Cc1ccccc1)/CCc1ccccc1, C17H18

Rotational constants (GHz): 0.685, 0.348, 0.256

35
C17H18
H -2.1007 2.0629 1.0818
H 2.3370 0.3183 -0.3621
H 0.5636 3.6256 4.0495
C -2.7253 -0.7788 -0.8865
H -1.7617 -2.6831 -0.6665
C 1.2329 1.8761 3.0047
H -3.4581 1.1984 -1.2941
H -0.4906 0.2757 0.5725
H 1.4265 -2.4977 0.3760
H 2.1062 -1.0589 -2.2644
C -0.2605 1.0018 1.3420
C -0.8801 2.9614 2.6055
H -1.5855 3.7508 2.8244
C 1.7501 -1.6832 -0.2680
H 2.1726 1.8266 3.5401
C 2.0380 -0.5040 0.2821
C -1.6352 0.7803 -2.3537
H 2.5206 -2.7389 -1.9590
C 1.9298 -0.1974 1.7433
C 0.4206 -2.4172 -2.2711
H 2.9063 0.0895 2.1406
C 0.9497 0.9186 2.0319
H 1.6243 -1.1011 2.2766
C -2.6831 0.4711 -1.4911
C 1.7870 -1.9598 -1.7372
C -0.6738 -1.4174 -2.0096
H 0.1659 0.0919 -3.2858
C -0.6428 -0.1573 -2.6101
H 0.5047 -2.6013 -3.3439
C -1.1688 2.0145 1.6283
C -1.7249 -1.7123 -1.1441
H 0.1547 -3.3680 -1.8056
H -1.5933 1.7509 -2.8278
C 0.3260 2.8906 3.2931
H -3.5323 -1.0286 -0.2116